**Isomers of C4H5NO3, calculated (gas phase, 298.15 K, from a machine-learned potential, ±0.008 eV)**

isomer: ΔH relative to the lowest isomer listed (eV)
CC(=O)O/N=C\C=O: 0.131
CC(=O)O/N=C/C=O: 0.000